Calculated tautomeric equilibria (isolated molecules, 298.15 K, ±1.9 kJ/mol):

tautomer A: tautomer B; ΔH (A to B) (kJ/mol); ΔG (A to B) (kJ/mol)
CN(C)c1nc(CO)c[nH]1: CN(C)c1ncc(CO)[nH]1; 1.6; 1.6